**Bonds broken and formed (computed, gas phase, 298.15 K, bond dissociation enthalpies in kcal/mol, ±0.5 kcal/mol)**

O=CC(C=CO)CO + OO -> OCO + O=CC(O)C=CO; broken C-C in O=CC(C=CO)CO 60.5, O-O in OO 50.1; formed C-O in OCO 98.7, C-O in O=CC(O)C=CO 68.3; ΔH 110.6 - 167.0 = -56.4 kcal/mol

O=CC(F)C=CC(=O)O + OO -> O=C(O)C=CO + O=CC(O)F; broken C-C in O=CC(F)C=CC(=O)O 92.4, O-O in OO 50.1; formed C-O in O=C(O)C=CO 119.8, C-O in O=CC(O)F 93.2; ΔH 142.5 - 213.0 = -70.5 kcal/mol